Geometry (calculated, isolated molecules, Å, at the energy minimum):

26
C12H11NOS
C 0.6084 -2.0649 1.1882
C 1.5693 0.0447 0.5547
H -3.0378 2.1688 0.1249
H 0.6375 1.7760 -3.1555
H -3.4948 2.5152 -2.2842
H 3.0566 0.8493 1.8765
C 2.3856 0.0254 1.6814
H -1.6846 -3.1053 -0.2878
S 1.7559 1.3913 -0.5765
H -0.7460 1.6632 0.8924
C -0.9498 1.8037 -0.1599
O -0.7379 -3.2587 -0.3233
H 1.3692 -2.9318 3.0050
C 0.0888 1.6906 -1.0861
H 2.9520 -1.0863 3.4256
N -0.3390 -3.1017 1.0312
C 2.3178 -1.0604 2.5508
C 1.4334 -2.0998 2.3162
C 0.6839 -1.0035 0.2980
H 0.0666 -0.9983 -0.5863
C -2.4930 2.2857 -1.9506
H 0.0680 -3.9892 1.2961
C -1.4567 2.1863 -2.8698
C -2.2362 2.0878 -0.5957
C -0.1683 1.8785 -2.4421
H -1.6488 2.3335 -3.9231
SMILES: ONc1cccc(Sc2ccccc2)c1

18
C4H11NO2
H -1.6634 -0.1353 -1.4670
H -1.4199 -0.1206 0.8956
H 0.7685 0.7601 1.7096
H 1.5699 1.8589 0.5752
C 0.7297 -1.1676 -0.2832
C 0.6070 1.5690 0.9980
H -0.9910 -2.2290 -0.0827
H 1.1356 -1.8546 -1.0308
H 0.1973 2.4181 1.5403
C -0.3614 1.1440 -0.0887
H 1.5484 -0.8705 0.3718
O -0.8341 -0.3477 -1.9120
H 0.9999 0.4800 -1.6083
H 0.0603 -2.5068 1.1201
N -0.3260 -1.7790 0.5348
C 0.1891 0.0536 -1.0123
O -1.6079 0.7242 0.4562
H -0.6017 2.0036 -0.7164
SMILES: C[C@H](O)[C@H](O)CN

18
C4H11NO2
H -1.5244 1.2695 -2.3685
H -1.4045 -0.9984 0.2679
H -0.0774 -0.5972 -1.5758
H 0.1676 1.7695 -2.2163
H 1.5714 -1.5236 -0.0862
H -0.1187 -1.2307 2.2710
C 1.1833 -0.9227 0.7376
H -1.0115 2.2460 -0.9866
O 0.1399 1.1897 1.2353
O -1.6359 -0.2199 -0.2648
H 2.0127 -0.7067 1.4166
H 1.4924 0.9345 -0.2624
H -0.8154 1.0534 1.2167
C 0.6544 0.3911 0.1809
N 0.1005 -1.6728 1.3871
H 0.4027 -2.6130 1.6007
C -0.7144 1.4476 -1.6646
C -0.4227 0.1837 -0.8886
SMILES: C[C@H](O)[C@@H](O)CN

23
C10H11NO
H -1.9718 -0.8521 -0.6555
C -0.7143 0.8440 -0.2866
H 2.6823 0.6931 -0.0902
H -3.2072 2.6201 1.3947
H 3.2110 -3.6075 -1.4398
H -2.6777 1.5099 -0.7901
N 2.3849 -3.0667 -1.2538
C -2.3778 1.9327 1.2705
H -2.3449 1.4394 3.3105
H 1.6265 -3.1495 -1.9040
H -1.0822 0.5911 2.2599
C -1.9086 1.2846 2.3346
C 2.5944 -1.8806 -0.6058
H -0.1158 -2.4495 -0.8368
C -0.9529 -0.5037 -0.5481
C -1.8546 1.8090 -0.1364
H 0.8023 2.3123 0.0876
C 0.6046 1.2693 -0.1233
H -1.5433 2.7989 -0.4790
C 1.4144 -0.9692 -0.5036
C 0.0993 -1.4044 -0.6600
C 1.6589 0.3740 -0.2243
O 3.6725 -1.5952 -0.1204
SMILES: C=CCc1ccc(C(N)=O)cc1

25
C10H14O
C 2.3087 -0.2599 1.5548
H -3.0628 0.3168 0.1436
C -1.0456 0.2099 0.8421
H -1.8819 -0.1024 -1.1050
H -1.2893 0.2519 1.9006
C 0.2197 0.4660 0.4851
H -3.2409 -2.0604 -0.4763
O -1.3142 -2.5367 -0.1573
H 1.7237 1.7323 1.3506
C 3.1491 -1.1239 1.5401
H 1.4890 2.5155 -0.8656
H -0.7557 1.8830 -1.7124
C -2.4300 -1.7288 0.1691
H 1.1199 -0.5234 -1.2350
C 0.7181 0.4317 -0.9209
C 0.0717 1.2521 -2.0009
H -0.5581 -2.1927 0.3270
H -0.0019 0.8227 -2.9885
C 1.2600 0.7625 1.5429
H 3.8940 -1.8802 1.5335
H 2.2888 1.4608 -2.1157
H -2.7364 -1.8943 1.2077
C -2.1485 -0.2461 -0.0605
C 1.4306 1.6321 -1.4850
H 0.7918 0.8116 2.5260
SMILES: C#CC/C(=C/CCO)C1CC1